Computed reaction enthalpies from bond strengths (gas phase, 298.15 K, bond dissociation enthalpies in kJ/mol, ±2 kJ/mol):

C#CCC1OC1NC(C)=O + Cl -> C#CCC1OC1Cl + CC(N)=O: ΔH 22.8 kJ/mol
  broken: C-N in C#CCC1OC1NC(C)=O 431.9, Cl-H in Cl 431.1
  formed: C-Cl in C#CCC1OC1Cl 373.3, N-H in CC(N)=O 466.9